Isomers, computed (isolated molecules, 298.15 K)

C9H8ClNO2 (±0.2 kcal/mol)

isomer                          relative enthalpy (kcal/mol)
O=[N+]([O-])c1ccc(/C=C/CCl)cc1  0.0
O=[N+]([O-])c1ccc(/C=C\CCl)cc1  1.4

C13H18N2O (±0.7 kcal/mol)

isomer                                     relative enthalpy (kcal/mol)
O=C(Nc1ccccc1)NC1CCCCC1                    0.0
CN(c1ccc(C(N)=O)cc1)C1CCCC1                17.2
C=C(C)CNC(=O)[C@@H](N)Cc1ccccc1            20.4
CN(C)[C@@H]1CCN(c2ccccc2)C(=O)C1           28.0
CC(=O)N/C=C\N(C)Cc1ccc(C)cc1               28.4
Cc1ccc(CNC(=O)[C@@H](N)C2CC2)cc1           29.8
CC(=O)NN1CCC(c2ccccc2)CC1                  31.6
CC(C)c1cnc(CC(=O)C2CCC2)nc1                41.0
N=C(CC1CCC1)OCc1ccc(N)cc1                  44.3
C=C(C)C/C(=N\Cc1ccc(N)cc1)OC               44.9
CC(C)[C@@H]1[C@H](/C=N/O)c2ccccc2[C@@H]1N  53.8
CC(C)(C)c1cnnc(CC(=O)C2CC2)c1              60.4

C7H7F3O4 (±0.2 kcal/mol)

isomer                                    relative enthalpy (kcal/mol)
O=C1OC[C@@H]([C@@H]2CO2)[C@@H]1OC(F)(F)F  0.0
O=C1OC[C@@H]([C@H]2CO2)[C@@H]1OC(F)(F)F   0.0
O=C1OC[C@@H]([C@H]2CO2)[C@H]1OC(F)(F)F    0.1
O=C1OC[C@@H]([C@@H]2CO2)[C@H]1OC(F)(F)F   0.6

C14H25N5O (±0.3 kcal/mol)

isomer                                         relative enthalpy (kcal/mol)
CC(C)(CC[C@@H]1CCCO[C@H]2CCN[C@@H]12)n1ncnn1   0.0
CC(C)(CC[C@@H]1CCCO[C@@H]2CCN[C@H]12)n1ncnn1   2.1
CC(C)(CC[C@@H]1CCCO[C@@H]2CCN[C@@H]12)n1ncnn1  3.0
CC(C)(CC[C@@H]1CCCO[C@H]2CCN[C@H]12)n1ncnn1    3.2